Distorted molecules: computed positions (Å), displacements from the relaxed shape (Å), forces (eV/Å, ±0.009) and work on the way back, half of force times distance (eV); atoms in the order of the SMILES, hydrogens last

N#Cc1ccc(C[SiH2]c2ccc(C#N)cc2)cc1

atom,x (Å),y (Å),z (Å),dx (Å),dy (Å),dz (Å),Fx (eV/Å),Fy (eV/Å),Fz (eV/Å),work (eV)
N1,2.203,-4.074,-3.052,0.000,0.000,0.000,-0.016,0.050,0.012,0.000
C2,1.912,-2.997,-2.741,0.000,0.000,0.000,0.024,-0.053,-0.011,0.000
C3,1.556,-1.664,-2.352,0.000,0.000,0.000,-0.030,0.006,-0.003,0.000
C4,0.211,-1.310,-2.220,0.000,0.000,0.000,0.018,-0.009,0.002,0.000
C5,-0.125,-0.021,-1.838,0.000,0.000,0.000,-0.036,0.006,0.002,0.000
C6,0.859,0.937,-1.586,0.000,0.000,0.000,0.017,-0.015,0.014,0.000
C7,0.488,2.305,-1.098,0.000,0.000,0.000,-0.015,-0.006,0.033,0.000
Si8,0.550,2.369,0.786,0.000,0.000,0.000,0.178,-0.162,-0.061,0.000
C9,-0.507,1.010,1.501,0.000,0.000,0.000,-2.622,3.672,0.407,0.000
C10,-0.245,-0.266,1.610,-0.200,0.046,0.070,10.702,-2.296,-3.780,1.255
C11,-0.846,-1.340,2.018,0.000,0.000,0.000,-3.715,-2.474,1.847,0.000
C12,-2.135,-1.053,2.471,0.000,0.000,0.000,-0.736,-0.539,0.370,0.000
C13,-2.970,-2.109,2.966,0.000,0.000,0.000,-0.182,0.017,0.065,0.000
N14,-3.649,-2.959,3.364,0.000,0.000,0.000,0.028,-0.014,-0.007,0.000
C15,-2.616,0.258,2.447,0.000,0.000,0.000,-0.022,-0.037,0.013,0.000
C16,-1.803,1.275,1.965,0.000,0.000,0.000,-0.530,0.908,0.067,0.000
C17,2.200,0.569,-1.725,0.000,0.000,0.000,0.006,-0.032,-0.020,0.000
C18,2.552,-0.717,-2.107,0.000,0.000,0.000,-0.012,0.030,0.010,0.000
H19,-0.557,-2.044,-2.413,0.000,0.000,0.000,0.005,0.003,-0.001,0.000
H20,-1.169,0.245,-1.728,0.000,0.000,0.000,0.016,0.000,-0.006,0.000
H21,1.174,3.058,-1.491,0.000,0.000,0.000,-0.009,0.000,0.013,0.000
H22,-0.517,2.571,-1.426,0.000,0.000,0.000,-0.011,0.003,-0.009,0.000
H23,0.045,3.673,1.263,0.000,0.000,0.000,-0.040,-0.058,0.025,0.000
H24,1.952,2.176,1.209,0.000,0.000,0.000,-0.027,-0.008,0.011,0.000
H25,0.952,-0.549,1.190,0.000,0.000,0.000,-3.143,0.717,1.109,0.000
H26,-0.483,-2.357,2.044,0.000,0.000,0.000,0.281,0.254,-0.149,0.000
H27,-3.612,0.468,2.806,0.000,0.000,0.000,0.006,0.004,-0.005,0.000
H28,-2.182,2.288,1.956,0.000,0.000,0.000,-0.137,0.031,0.045,0.000
H29,2.977,1.297,-1.532,0.000,0.000,0.000,-0.005,0.001,0.002,0.000
H30,3.590,-0.994,-2.216,0.000,0.000,0.000,0.007,0.003,0.004,0.000

Sum of the work: 1.255 eV. Energy above the relaxed shape: 1.379 eV

CP(C)c1cccc(/C=C/C(F)F)c1

atom,x (Å),y (Å),z (Å),dx (Å),dy (Å),dz (Å),Fx (eV/Å),Fy (eV/Å),Fz (eV/Å),work (eV)
C1,-1.568,3.534,-0.532,0.000,0.000,0.000,0.584,-0.841,0.115,0.000
P2,-2.047,1.798,0.038,0.188,-0.110,0.032,-7.505,4.517,-1.198,0.973
C3,-2.667,2.328,1.743,0.000,0.000,0.000,0.769,-0.644,-0.266,0.000
C4,-0.669,0.989,0.269,0.000,0.000,0.000,5.417,-2.508,1.263,0.000
C5,0.390,1.473,1.040,0.000,0.000,0.000,0.586,-0.278,0.129,0.000
C6,1.553,0.723,1.191,0.000,0.000,0.000,-0.017,0.168,0.089,0.000
C7,1.676,-0.514,0.576,0.000,0.000,0.000,-0.045,-0.025,-0.033,0.000
C8,0.634,-1.020,-0.205,0.000,0.000,0.000,0.001,-0.012,-0.015,0.000
C9,0.709,-2.314,-0.889,0.000,0.000,0.000,0.007,-0.029,-0.012,0.000
C10,1.777,-3.112,-0.973,0.000,0.000,0.000,0.034,0.033,0.034,0.000
C11,1.719,-4.404,-1.698,0.000,0.000,0.000,-0.024,-0.010,-0.017,0.000
F12,2.660,-4.437,-2.682,0.000,0.000,0.000,0.004,0.005,-0.001,0.000
F13,2.015,-5.434,-0.856,0.000,0.000,0.000,0.002,0.005,0.006,0.000
C14,-0.530,-0.257,-0.341,0.000,0.000,0.000,0.227,-0.314,-0.061,0.000
H15,-1.110,3.426,-1.514,0.000,0.000,0.000,0.082,0.126,-0.023,0.000
H16,-2.392,4.242,-0.618,0.000,0.000,0.000,-0.183,-0.397,0.152,0.000
H17,-0.830,3.936,0.162,0.000,0.000,0.000,0.062,0.178,-0.062,0.000
H18,-2.954,1.420,2.271,0.000,0.000,0.000,-0.006,0.025,0.149,0.000
H19,-1.847,2.806,2.278,0.000,0.000,0.000,-0.055,0.055,0.186,0.000
H20,-3.523,3.002,1.736,0.000,0.000,0.000,0.102,-0.081,-0.436,0.000
H21,0.316,2.435,1.528,0.000,0.000,0.000,-0.025,-0.008,-0.015,0.000
H22,2.364,1.105,1.795,0.000,0.000,0.000,0.014,-0.012,-0.001,0.000
H23,2.583,-1.087,0.710,0.000,0.000,0.000,0.001,-0.001,0.001,0.000
H24,-0.206,-2.633,-1.378,0.000,0.000,0.000,-0.009,0.000,-0.005,0.000
H25,2.734,-2.868,-0.528,0.000,0.000,0.000,-0.029,-0.011,-0.013,0.000
H26,0.748,-4.603,-2.149,0.000,0.000,0.000,0.005,-0.002,0.005,0.000
H27,-1.347,-0.641,-0.940,0.000,0.000,0.000,0.001,0.058,0.030,0.000

Sum of the work: 0.973 eV. Energy above the relaxed shape: 0.846 eV

CC(=O)OCC(=O)/C=C\CO

atom,x (Å),y (Å),z (Å),dx (Å),dy (Å),dz (Å),Fx (eV/Å),Fy (eV/Å),Fz (eV/Å),work (eV)
C1,-1.346,-3.512,0.421,-0.190,0.017,-0.021,5.420,-4.111,-2.090,0.528
C2,-0.367,-2.584,-0.412,-0.008,-0.133,-0.193,0.915,-1.240,9.686,0.856
O3,-0.561,-2.000,-1.327,0.003,-0.023,-0.023,-2.898,3.933,-10.064,-0.066
O4,0.746,-2.087,0.329,0.081,-0.033,-0.246,-0.989,-4.602,4.478,0.515
C5,1.346,-0.894,0.191,-0.038,0.051,0.113,5.528,-6.292,-5.950,0.602
C6,0.610,0.212,0.199,0.012,-0.133,-0.024,-3.930,7.669,3.032,0.570
O7,-0.513,0.433,0.711,-0.014,0.082,-0.035,0.542,-2.045,-0.807,0.074
C8,1.300,1.417,-0.171,0.023,-0.124,0.136,-3.185,5.293,-2.278,0.520
C9,0.603,2.691,-0.491,-0.059,-0.012,0.085,0.700,-4.483,2.049,-0.093
C10,-0.778,3.185,-0.343,0.024,0.191,0.013,-1.233,-8.621,2.155,0.824
O11,-1.242,2.962,1.009,-0.094,-0.086,-0.003,-3.031,15.265,-3.875,0.508
H12,-0.432,-4.342,0.809,0.066,-0.023,0.015,-2.809,1.989,-0.686,0.121
H13,-1.743,-3.111,1.314,-0.081,-0.003,0.005,-0.565,0.748,0.396,-0.023
H14,-1.960,-4.152,-0.300,-0.075,-0.231,-0.043,0.453,1.413,1.268,0.207
H15,2.457,-0.888,0.573,0.162,-0.012,-0.097,-2.466,0.172,-0.192,0.191
H16,1.580,-1.035,-1.037,-0.069,0.048,-0.066,0.141,1.382,2.124,0.042
H17,2.153,1.524,-0.774,-0.180,0.087,-0.248,1.693,-0.918,-0.035,0.188
H18,1.276,3.256,-0.974,0.009,-0.245,0.016,2.142,2.425,-1.748,0.301
H19,-1.359,2.204,-0.790,0.040,-0.039,0.092,1.054,2.134,-0.214,0.030
H20,-1.160,3.965,-0.865,-0.119,-0.004,-0.092,-0.552,2.824,-0.674,-0.058
H21,-1.070,2.210,1.247,0.043,0.077,-0.068,3.072,-12.935,3.423,0.548

Sum of the work: 6.385 eV. Energy above the relaxed shape: 6.711 eV